**Proton affinities, computed (gas phase, 298.15 K, machine-learned potential, ±0.5 kcal/mol)**

CCCC=COC(C)=O

ion formed	atom	proton affinity (kcal/mol)
CCCC=COC(C)=[OH+]	O	198.7
CCCC=C[OH+]C(C)=O	O	179.5

C#CC1CCN(O)CC1

ion formed	atom	proton affinity (kcal/mol)
C#CC1CC[NH+](O)CC1	N	218.6
C#CC1CCN([OH2+])CC1	O	185.3

CC#CC(O)C(=O)CO

ion formed	atom	proton affinity (kcal/mol)
CC#CC(O)C(=[OH+])CO	O	197.5
CC#CC([OH2+])C(=O)CO	O	193.5
CC#CC(O)C(=O)C[OH2+]	O	191.4

N#Cc1cocc1F

ion formed	atom	proton affinity (kcal/mol)
[NH+]#Cc1cocc1F	N	187.4

CS(=O)NC(N)=O

ion formed	atom	proton affinity (kcal/mol)
CS(=O)NC(N)=[OH+]	O	211.8
CS(=[OH+])NC(N)=O	O	210.6

C=CC(Cl)C=O

ion formed	atom	proton affinity (kcal/mol)
C=CC(Cl)C=[OH+]	O	184.5